Geometry and vibrations (computed, isolated molecules, Å, at the energy minimum):

CN(C)c1onnc1/C=N/O, C5H8N4O2

19
C5H8N4O2
C 0.0041 -1.5151 0.0613
C -0.7565 -0.4304 0.4841
N 1.5950 -0.8324 -1.6050
C 1.1110 -1.7345 -0.8384
H -2.7042 1.2615 0.7821
O 2.6472 -1.3705 -2.3626
O -1.7521 -0.8902 1.2361
H 2.9020 -0.6332 -2.9206
H 1.0430 1.7145 1.1377
N -0.7040 0.9031 0.2819
H 1.2536 0.9428 -0.4560
N -1.6014 -2.3495 1.2805
C -1.7288 1.7159 0.9192
H 1.5029 -2.7471 -0.8659
H 0.4498 2.5103 -0.3327
H -1.5439 1.8375 1.9897
H -1.7198 2.6939 0.4451
C 0.5933 1.5486 0.1546
N -0.5911 -2.6254 0.6089

Harmonic vibrations (cm^-1): 57, 93, 138, 144, 174, 185, 207, 241, 309, 359, 369, 376, 427, 444, 510, 623, 639, 666, 745, 838, 962, 968, 988, 995, 1095, 1132, 1176, 1199, 1206, 1268, 1296, 1328, 1405, 1458, 1464, 1476, 1498, 1499, 1507, 1518, 1537, 1646, 1687, 3014, 3024, 3108, 3115, 3141, 3166, 3167, 3847
Zero-point energy: 379 kJ/mol
Entropy at 298.15 K (vibrations below 60 cm^-1 counted as 60): 431.0 J/(mol K)
Rotational constants (GHz): 1.555, 0.892, 0.582

CN(C)c1onnc1/C=N\O, C5H8N4O2

19
C5H8N4O2
C -0.2283 0.8345 1.3811
N -0.5553 2.9264 0.8640
C -0.0415 -0.2044 2.3763
H -0.5452 -1.6009 0.2845
H -0.6519 -0.1552 3.2681
H -1.5041 -1.4437 -1.1980
C -0.5002 -1.3622 -0.7707
H 0.4518 -0.3591 -2.9617
O -0.3342 2.1605 -0.3756
O 1.6333 -1.1258 1.2497
H -0.9800 0.6590 -2.7093
H 0.6414 1.3230 -2.4455
H 0.1533 -2.0807 -1.2601
C 0.0276 0.4334 -2.3499
N 0.0219 -0.0216 -0.9707
H 2.2552 -1.8340 1.4312
N -0.5047 2.1119 1.8028
C -0.1525 0.8981 -0.0026
N 0.8133 -1.1594 2.3864

Harmonic vibrations (cm^-1): 82, 100, 103, 166, 171, 194, 207, 248, 308, 337, 376, 423, 470, 553, 563, 620, 655, 668, 743, 848, 898, 935, 965, 996, 1094, 1131, 1171, 1196, 1204, 1278, 1315, 1337, 1382, 1457, 1458, 1462, 1488, 1492, 1501, 1512, 1529, 1659, 1698, 3014, 3020, 3108, 3111, 3162, 3189, 3193, 3839
Zero-point energy: 381 kJ/mol
Entropy at 298.15 K (vibrations below 60 cm^-1 counted as 60): 424.4 J/(mol K)
Rotational constants (GHz): 1.387, 1.215, 0.723

O=C(c1nnn(CO)n1)[C@H]1CCNCN1, C7H12N6O2

27
C7H12N6O2
N 1.6051 0.8412 2.0146
N 0.8934 1.3899 2.9774
C -0.9786 -2.2215 -2.6642
C -0.7783 0.3944 -1.5448
H -0.7251 -0.7556 -4.0471
C 1.5150 2.0887 4.0954
H 0.9525 -1.7676 -2.1136
O 2.1608 1.2102 4.9525
H -1.0910 -1.1891 -0.1244
N 0.0577 -1.9586 -1.6787
N -1.4601 -1.0827 -3.4303
C 0.6536 0.2835 1.2734
H -2.7504 -0.3397 -1.9948
N -0.5830 0.4993 1.7818
H -2.1661 0.8579 -3.1400
C 0.9152 -0.4824 0.0241
H -1.8391 -2.6341 -2.1323
C -0.2916 -0.8637 -0.7965
O 2.0476 -0.7197 -0.3271
H -1.1546 1.1343 -0.8368
H 0.0680 0.8320 -2.0831
H 2.9450 0.8723 4.5118
H 2.1880 2.8283 3.6654
H -0.6119 -2.9801 -3.3517
H 0.7073 2.5648 4.6395
C -1.8662 -0.0013 -2.5415
N -0.4132 1.1993 2.8710

Harmonic vibrations (cm^-1): 26, 48, 63, 80, 106, 137, 172, 242, 254, 257, 309, 347, 384, 415, 454, 477, 481, 532, 609, 671, 704, 746, 769, 790, 800, 850, 858, 914, 949, 990, 1006, 1014, 1044, 1066, 1079, 1122, 1134, 1136, 1148, 1181, 1188, 1222, 1249, 1287, 1312, 1339, 1349, 1367, 1370, 1385, 1388, 1402, 1411, 1418, 1440, 1477, 1483, 1488, 1498, 1507, 1508, 1531, 1767, 3020, 3032, 3041, 3044, 3086, 3089, 3096, 3120, 3179, 3503, 3521, 3824
Zero-point energy: 576 kJ/mol
Entropy at 298.15 K (vibrations below 60 cm^-1 counted as 60): 486.1 J/(mol K)
Rotational constants (GHz): 1.868, 0.268, 0.248

CC(=O)N[C@H]1C[C@@H]1NC(C)=O, C7H12N2O2

23
C7H12N2O2
C -0.6903 2.7791 0.2487
N 0.9685 -1.8180 0.1289
H -2.2300 3.8870 -0.7052
N -0.7759 1.4158 0.1968
H 1.8230 -2.2343 0.4513
O -0.9241 -2.1011 -1.0660
H 2.4260 0.3924 0.7387
H -2.8359 2.8584 0.6020
C -2.0152 3.5008 0.2902
H 0.5500 -3.8366 -2.3565
H -1.9304 4.3449 0.9677
H 0.7293 0.5394 -1.0433
C 0.4669 -0.6559 0.7810
C 0.7674 -3.7805 -1.2940
C 1.3988 0.4860 1.0560
H 0.2791 -4.6224 -0.8061
O 0.3738 3.3672 0.2621
H -1.6724 0.9983 0.0145
C 0.1814 -2.5022 -0.7500
C 0.3695 0.6021 -0.0251
H 1.8410 -3.8541 -1.1347
H -0.3363 -0.8219 1.4869
H 1.2356 1.0555 1.9564

Harmonic vibrations (cm^-1): 34, 48, 54, 59, 69, 91, 127, 164, 284, 334, 361, 379, 418, 475, 487, 511, 628, 633, 639, 656, 833, 876, 903, 950, 992, 1007, 1033, 1045, 1059, 1060, 1068, 1099, 1117, 1193, 1224, 1252, 1282, 1290, 1352, 1403, 1404, 1439, 1478, 1479, 1494, 1495, 1509, 1534, 1538, 1750, 1760, 3056, 3057, 3134, 3136, 3156, 3159, 3160, 3161, 3164, 3259, 3625, 3649
Zero-point energy: 503 kJ/mol
Entropy at 298.15 K (vibrations below 60 cm^-1 counted as 60): 476.4 J/(mol K)
Rotational constants (GHz): 2.769, 0.494, 0.442

CC(=O)N[C@@H]1C[C@@H]1NC(C)=O, C7H12N2O2

23
C7H12N2O2
O -2.1640 -1.9736 -1.1849
C 1.4639 1.2371 0.6701
H 2.8783 2.8137 0.6917
H 0.7567 -0.9331 -0.5726
C -1.0267 -1.5860 -1.3838
C -0.3363 0.0297 1.8259
C -0.4228 -1.5458 -2.7670
C 1.9295 2.5949 0.2080
H -0.4578 -2.1357 1.4791
H -0.4046 -2.5572 -3.1663
H -0.0213 -0.1656 2.8418
H -1.0668 -0.9476 -3.4074
H 0.5845 -1.1352 -2.7802
H -2.2058 0.2640 0.6739
H -2.3994 -0.7387 2.1902
C -0.5943 -1.1863 0.9785
C -1.7397 -0.3407 1.4365
O 2.1509 0.2383 0.5208
N -0.2115 -1.1426 -0.3879
N 0.2287 1.2003 1.2330
H -0.2682 2.0657 1.3395
H 2.1054 2.5535 -0.8644
H 1.2211 3.3909 0.4254

Harmonic vibrations (cm^-1): 32, 38, 44, 80, 93, 110, 165, 174, 261, 324, 390, 401, 462, 496, 538, 573, 633, 638, 679, 688, 807, 848, 885, 963, 983, 1012, 1025, 1056, 1060, 1061, 1070, 1080, 1136, 1177, 1201, 1261, 1291, 1310, 1397, 1405, 1408, 1428, 1480, 1483, 1492, 1493, 1499, 1539, 1550, 1741, 1750, 3057, 3059, 3144, 3145, 3146, 3148, 3153, 3161, 3165, 3259, 3596, 3649
Zero-point energy: 505 kJ/mol
Entropy at 298.15 K (vibrations below 60 cm^-1 counted as 60): 464.5 J/(mol K)
Rotational constants (GHz): 1.688, 0.747, 0.591

N#CCN[C@H](C(=O)O)c1ccc(F)cc1, C10H9FN2O2

24
C10H9FN2O2
C -0.3946 -0.0599 0.2774
C -1.0977 1.0339 0.7691
N 2.6290 2.8404 -1.2518
C -3.1518 -0.0523 0.2505
H 0.4666 0.7524 -2.1929
H 1.4614 0.9147 0.6283
C 1.1165 -0.0787 0.3005
C -1.0942 -1.1502 -0.2388
O 2.5518 -1.8326 1.1279
C 1.6681 -1.0439 1.3339
H -0.5582 1.8854 1.1625
N 1.6556 -0.4598 -0.9913
F -4.4936 -0.0512 0.2359
H 1.9735 0.2213 -2.9274
H 2.6131 -0.7689 -0.8850
H -0.5444 -1.9917 -0.6377
C 2.1445 1.8576 -1.6225
C -2.4890 1.0473 0.7605
C -2.4821 -1.1551 -0.2530
H -3.0443 -1.9897 -0.6442
O 1.0837 -0.8795 2.5289
H 1.5144 -1.4966 3.1343
C 1.5238 0.5684 -2.0004
H -3.0520 1.8887 1.1353

Harmonic vibrations (cm^-1): 24, 36, 46, 67, 78, 147, 170, 178, 269, 328, 342, 362, 389, 416, 424, 481, 499, 556, 581, 601, 640, 656, 700, 736, 771, 828, 834, 851, 878, 902, 929, 959, 982, 999, 1034, 1102, 1114, 1174, 1181, 1190, 1233, 1263, 1268, 1317, 1322, 1327, 1369, 1373, 1408, 1454, 1475, 1499, 1553, 1647, 1659, 1815, 2282, 2953, 3070, 3128, 3184, 3193, 3217, 3218, 3543, 3769
Zero-point energy: 472 kJ/mol
Entropy at 298.15 K (vibrations below 60 cm^-1 counted as 60): 492.0 J/(mol K)
Rotational constants (GHz): 0.832, 0.396, 0.322